## Conformers of C[Si](C)(C)[C@@H]1CCC[C@@H](/N=C(/NCC#N)Oc2ncno2)C1, computed (gas phase, atoms numbered as in the SMILES, hydrogens last, ±0.4 kJ/mol)

conformer: shape | relative energy (kJ/mol)
1: C1-Si2-C5-C6 60°; C8-C9-N10-C11 -155°; N10-C11-N12-C13 14°; C11-N12-C13-C14 64°; N10-C11-O16-C17 -150°; Si2 on C5 equatorial; N10 on C9 axial; hydrogen bond N12-H···N18 1.98 Å | 0.00
2: C1-Si2-C5-C6 62°; C8-C9-N10-C11 -81°; N10-C11-N12-C13 -10°; C11-N12-C13-C14 -64°; N10-C11-O16-C17 153°; Si2 on C5 equatorial; N10 on C9 axial; hydrogen bond N12-H···N18 1.99 Å | 3.09
3: C1-Si2-C5-C6 -174°; C8-C9-N10-C11 -149°; N10-C11-N12-C13 -10°; C11-N12-C13-C14 -67°; N10-C11-O16-C17 153°; Si2 on C5 equatorial; N10 on C9 axial; hydrogen bond N12-H···N18 1.98 Å | 5.58
4: C1-Si2-C5-C6 -56°; C8-C9-N10-C11 -131°; N10-C11-N12-C13 -5°; C11-N12-C13-C14 72°; N10-C11-O16-C17 -89°; Si2 on C5 equatorial; N10 on C9 axial | 10.54
5: C1-Si2-C5-C6 -60°; C8-C9-N10-C11 -126°; N10-C11-N12-C13 13°; C11-N12-C13-C14 62°; N10-C11-O16-C17 66°; Si2 on C5 equatorial; N10 on C9 axial | 10.59